# Calculated reaction enthalpies from bond strengths (isolated molecules, 298.15 K, bond dissociation enthalpies in kJ/mol, from a machine-learned potential, ±2 kJ/mol)

O=Cc1ccc(O)cc1 + ammonia, N → Nc1ccc(C=O)cc1 + water, O: ΔH -20.5 kJ/mol
  broken: C-O in O=Cc1ccc(O)cc1 471.3, N-H in ammonia, N 448.6
  formed: C-N in Nc1ccc(C=O)cc1 444.0, O-H in water, O 496.4